Bond strengths (computed, isolated molecules, 298.15 K, from a machine-learned potential, ±0.5 kcal/mol)

NC(=O)C(N)(O)COC(F)(F)F:

| bond | radicals formed | bond dissociation enthalpy (kcal/mol) |
| --- | --- | --- |
| C-F | NC(=O)C(N)(O)CO[C](F)F + [F] (fluorine atom) | 128.2 |
| N-H | [NH]C(=O)C(N)(O)COC(F)(F)F + [H] (hydrogen atom) | 116.7 |
| O-H | NC(=O)C(N)([O])COC(F)(F)F + [H] (hydrogen atom) | 109.7 |
| C-N | [NH2] (amino radical) + NC(O)([C]=O)COC(F)(F)F | 105.5 |
| C-O | NC(=O)C(N)(O)C[O] + F[C](F)F | 103.5 |
| N-H | [NH]C(O)(COC(F)(F)F)C(N)=O + [H] (hydrogen atom) | 103.5 |
| C-H | NC(=O)C(N)(O)[CH]OC(F)(F)F + [H] (hydrogen atom) | 99.8 |
| C-O | [CH2]C(N)(O)C(N)=O + [O]C(F)(F)F | 98.5 |
| C-O | N[C](COC(F)(F)F)C(N)=O + [OH] (hydroxyl radical) | 88.3 |
| C-C | N[C]=O + N[C](O)COC(F)(F)F | 85.4 |
| C-N | NC(=O)[C](O)COC(F)(F)F + [NH2] (amino radical) | 80.3 |
| C-C | N[C](O)C(N)=O + [CH2]OC(F)(F)F | 75.8 |

SC1C=CNC=C1:

| bond | radicals formed | bond dissociation enthalpy (kcal/mol) |
| --- | --- | --- |
| C-H | SC1[C]=CNC=C1 + [H] (hydrogen atom) | 114.5 |
| C-H | SC1C=[C]NC=C1 + [H] (hydrogen atom) | 112.4 |
| S-H | [S]C1C=CNC=C1 + [H] (hydrogen atom) | 87.4 |
| N-H | SC1C=C[N]C=C1 + [H] (hydrogen atom) | 82.7 |
| C-H | S[C]1C=CNC=C1 + [H] (hydrogen atom) | 72.8 |
| C-S | [SH] (sulfanyl radical) + [CH]1C=CNC=C1 | 49.3 |

CN(c1cncnc1)C1(O)CNc2cc[nH]c2C1F:

| bond | radicals formed | bond dissociation enthalpy (kcal/mol) |
| --- | --- | --- |
| C-H | CN(c1cncnc1)C1(O)CNc2[c]c[nH]c2C1F + [H] (hydrogen atom) | 120.3 |
| C-H | CN(c1cncnc1)C1(O)CNc2c[c][nH]c2C1F + [H] (hydrogen atom) | 119.8 |
| O-H | CN(c1cncnc1)C1([O])CNc2cc[nH]c2C1F + [H] (hydrogen atom) | 109.4 |
| C-H | CN(c1cn[c]nc1)C1(O)CNc2cc[nH]c2C1F + [H] (hydrogen atom) | 109.0 |
| C-H | CN(c1[c]ncnc1)C1(O)CNc2cc[nH]c2C1F + [H] (hydrogen atom) | 106.8 |
| C-F | CN(c1cncnc1)C1(O)[CH]c2[nH]ccc2NC1 + [F] (fluorine atom) | 98.4 |
| C-N | C[N]C1(O)CNc2cc[nH]c2C1F + [c]1cncnc1 | 95.5 |
| C-H | [CH2]N(c1cncnc1)C1(O)CNc2cc[nH]c2C1F + [H] (hydrogen atom) | 94.3 |
| C-H | CN(c1cncnc1)C1(O)[CH]Nc2cc[nH]c2C1F + [H] (hydrogen atom) | 92.0 |
| C-O | CN([C]1CNc2cc[nH]c2C1F)c1cncnc1 + [OH] (hydroxyl radical) | 91.1 |
| C-H | CN(c1cncnc1)C1(O)CNc2cc[nH]c2[C]1F + [H] (hydrogen atom) | 88.1 |
| N-H | CN(c1cncnc1)C1(O)C[N]c2cc[nH]c2C1F + [H] (hydrogen atom) | 85.6 |
| N-H | CN(c1cncnc1)C1(O)CNC2=C([N]C=C2)C1F + [H] (hydrogen atom) | 84.9 |
| C-N | C[N]c1cncnc1 + O[C]1CNc2cc[nH]c2C1F | 71.1 |
| C-N | [CH3] (methyl radical) + OC1([N]c2cncnc2)CNc2cc[nH]c2C1F | 70.4 |

NCC(=O)NCCO:

| bond | radicals formed | bond dissociation enthalpy (kcal/mol) |
| --- | --- | --- |
| N-H | NCC(=O)[N]CCO + [H] (hydrogen atom) | 109.4 |
| O-H | NCC(=O)NCC[O] + [H] (hydrogen atom) | 106.4 |
| C-N | [NH]C(=O)CN + [CH2]CO | 100.2 |
| N-H | [NH]CC(=O)NCCO + [H] (hydrogen atom) | 99.9 |
| C-N | NC[C]=O + [NH]CCO | 98.4 |
| C-O | [CH2]CNC(=O)CN + [OH] (hydroxyl radical) | 97.2 |
| C-H | NCC(=O)N[CH]CO + [H] (hydrogen atom) | 93.4 |
| C-H | NCC(=O)NC[CH]O + [H] (hydrogen atom) | 92.6 |
| C-H | N[CH]C(=O)NCCO + [H] (hydrogen atom) | 87.6 |
| C-N | [NH2] (amino radical) + [CH2]C(=O)NCCO | 84.8 |
| C-C | [CH2]N + O=[C]NCCO | 83.9 |
| C-C | [CH2]NC(=O)CN + [CH2]O | 82.3 |

CS(=O)(=O)CNC(=O)C(C=O)CCl:

| bond | radicals formed | bond dissociation enthalpy (kcal/mol) |
| --- | --- | --- |
| N-H | CS(=O)(=O)C[N]C(=O)C(C=O)CCl + [H] (hydrogen atom) | 112.7 |
| C-H | [CH2]S(=O)(=O)CNC(=O)C(C=O)CCl + [H] (hydrogen atom) | 104.6 |
| C-N | [CH2]S(C)(=O)=O + [NH]C(=O)C(C=O)CCl | 101.9 |
| C-N | CS(=O)(=O)C[NH] + O=[C]C(C=O)CCl | 101.0 |
| C-H | CS(=O)(=O)CNC(=O)C([CH]Cl)C=O + [H] (hydrogen atom) | 99.1 |
| C-H | CS(=O)(=O)[CH]NC(=O)C(C=O)CCl + [H] (hydrogen atom) | 95.5 |
| C-H | CS(=O)(=O)CNC(=O)C([C]=O)CCl + [H] (hydrogen atom) | 90.9 |
| C-H | CS(=O)(=O)CNC(=O)[C](C=O)CCl + [H] (hydrogen atom) | 87.8 |
| C-Cl | [CH2]C(C=O)C(=O)NCS(C)(=O)=O + [Cl] (chlorine atom) | 85.1 |
| C-C | CS(=O)(=O)CN[C]=O + O=C[CH]CCl | 80.6 |
| C-C | CS(=O)(=O)CNC(=O)[CH]C=O + [CH2]Cl | 77.8 |
| C-C | CS(=O)(=O)CNC(=O)[CH]CCl + [CH]=O (formyl radical) | 76.9 |
| C-S | [CH3] (methyl radical) + O=CC(CCl)C(=O)NC[S](=O)=O | 73.0 |
| C-S | C[S](=O)=O + [CH2]NC(=O)C(C=O)CCl | 65.5 |

N#CCC=NCS:

| bond | radicals formed | bond dissociation enthalpy (kcal/mol) |
| --- | --- | --- |
| C-C | [C]#N + [CH2]C=NCS | 107.1 |
| C-H | N#CC[C]=NCS + [H] (hydrogen atom) | 99.4 |
| S-H | N#CCC=NC[S] + [H] (hydrogen atom) | 86.3 |
| C-H | N#C[CH]C=NCS + [H] (hydrogen atom) | 84.4 |
| C-C | [CH2]C#N + [CH]=NCS | 82.4 |
| C-H | N#CCC=N[CH]S + [H] (hydrogen atom) | 81.9 |
| C-N | [N]=CCC#N + [CH2]S | 70.2 |
| C-S | [CH2]N=CCC#N + [SH] (sulfanyl radical) | 62.3 |